Conformers (computed, isolated molecules, atoms numbered as in the SMILES, hydrogens last, from a machine-learned potential, ±0.4 kJ/mol):

NCC(=O)/C=C(\O)S:

conformer,shape,relative energy (kJ/mol)
1,H9-N1-C2-C3 57°; N1-C2-C3-O4 0°; C2-C3-C5-C6 -180°; C5-C6-O7-H14 0°; C5-C6-S8-H15 180°; hydrogen bond O7-H···O4 1.60 Å,0.00
2,H9-N1-C2-C3 56°; N1-C2-C3-O4 0°; C2-C3-C5-C6 180°; C5-C6-O7-H14 0°; C5-C6-S8-H15 1°; hydrogen bond O7-H···O4 1.60 Å,2.88
3,H9-N1-C2-C3 151°; N1-C2-C3-O4 -19°; C2-C3-C5-C6 178°; C5-C6-O7-H14 0°; C5-C6-S8-H15 180°; hydrogen bond O7-H···O4 1.60 Å,3.94
4,H9-N1-C2-C3 76°; N1-C2-C3-O4 -162°; C2-C3-C5-C6 179°; C5-C6-O7-H14 0°; C5-C6-S8-H15 179°; hydrogen bond O7-H···O4 1.56 Å,4.23
5,H9-N1-C2-C3 165°; N1-C2-C3-O4 162°; C2-C3-C5-C6 -179°; C5-C6-O7-H14 1°; C5-C6-S8-H15 0°; hydrogen bond O7-H···O4 1.56 Å,6.45

CC(=O)Nc1nccc(C#N)n1:

conformer,shape,relative energy (kJ/mol)
1,C1-C2-N4-C5 -1°; C2-N4-C5-N6 -180°,0.00
2,C1-C2-N4-C5 0°; C2-N4-C5-N6 1°,1.72
3,C1-C2-N4-C5 179°; C2-N4-C5-N6 -13°,15.01
4,C1-C2-N4-C5 -179°; C2-N4-C5-N6 -168°,16.13

CSc1ccc2ccc(OC(C)=O)cc2n1:

conformer,shape,relative energy (kJ/mol)
1,C1-S2-C3-C4 -180°; C8-C9-O10-C11 61°; C9-O10-C11-C12 180°,0.00
2,C1-S2-C3-C4 180°; C8-C9-O10-C11 64°; C9-O10-C11-C12 -179°,0.00
3,C1-S2-C3-C4 180°; C8-C9-O10-C11 -126°; C9-O10-C11-C12 179°,1.55

c1cncc(O[C@@]23CCCCO[C@H]2CCCN3)c1:

conformer,shape,relative energy (kJ/mol)
1,C4-C5-O6-C7 -137°; C5-O6-C7-C8 46°; O6 on C7 axial; C8 on C7 equatorial; O12 on C13 equatorial,0.00
2,C4-C5-O6-C7 46°; C5-O6-C7-C8 45°; O6 on C7 axial; C8 on C7 equatorial; O12 on C13 equatorial,1.49
3,C4-C5-O6-C7 59°; C5-O6-C7-C8 45°; O6 on C7 axial; C8 on C7 equatorial; O12 on C13 equatorial,1.77